Geometry and vibrations (calculated, gas phase, Å, at the energy minimum)

**C#C[C@@H](CCF)N=O, C5H6FNO**

14
C#C[C@@H](CCF)N=O C5H6FNO
H -1.911 0.191 -0.309
H -1.898 1.919 0.118
H 1.117 -0.025 -1.152
H -0.243 0.716 1.489
N 2.063 -0.291 0.730
C -0.021 0.918 0.440
C 0.141 -1.518 -0.019
H 0.564 1.836 0.384
C 0.815 -0.231 -0.125
O 3.047 0.059 0.134
C -1.317 1.103 -0.309
H -0.898 -3.523 0.166
F -1.045 1.428 -1.632
C -0.414 -2.581 0.085

Vibrational wavenumbers, cm⁻¹: 46, 55, 112, 143, 207, 278, 328, 470, 484, 500, 592, 656, 677, 812, 906, 926, 991, 1093, 1105, 1126, 1227, 1263, 1297, 1366, 1384, 1430, 1478, 1522, 1596, 2178, 3056, 3069, 3085, 3112, 3127, 3461
Zero-point energy: 2.799 eV
Entropy at 298.15 K (vibrations below 60 cm^-1 counted as 60): 388.8 J/(mol K)
Rotational constants (GHz): 2.458, 1.499, 1.065

**C#C[C@@H](Cc1ccc(C(F)(F)F)cc1)N=O, C11H8F3NO**

24
C#C[C@@H](Cc1ccc(C(F)(F)F)cc1)N=O C11H8F3NO
C 0.070 -1.844 -1.267
H -1.106 2.621 -0.621
C 0.323 -0.459 -0.741
H 2.575 1.289 1.108
C -0.385 1.835 -0.450
C -3.025 -1.764 0.520
N 0.281 -2.999 0.878
H -0.798 -3.729 -0.713
C 1.467 -0.184 0.006
H -3.956 -1.371 0.846
F -0.126 4.110 1.118
C -1.970 -2.213 0.152
O -0.137 -2.729 1.967
C 1.689 1.085 0.525
H 2.189 -0.969 0.188
H 1.014 -2.337 -1.499
C 0.759 2.092 0.298
F 1.645 4.235 -0.095
C -0.683 -2.738 -0.266
H -0.519 -1.801 -2.182
C -0.599 0.564 -0.963
F 1.773 3.472 1.912
H -1.493 0.360 -1.536
C 1.011 3.476 0.814

Vibrational wavenumbers, cm⁻¹: 5, 32, 41, 63, 81, 118, 141, 170, 202, 254, 298, 322, 352, 400, 407, 416, 430, 505, 576, 584, 600, 645, 654, 660, 674, 722, 742, 749, 788, 818, 856, 865, 886, 977, 986, 992, 1039, 1084, 1094, 1131, 1177, 1183, 1206, 1208, 1222, 1239, 1316, 1340, 1355, 1359, 1376, 1452, 1484, 1562, 1614, 1631, 1671, 2178, 3051, 3065, 3116, 3185, 3188, 3211, 3214, 3460
Zero-point energy: 4.551 eV
Entropy at 298.15 K (vibrations below 60 cm^-1 counted as 60): 512.1 J/(mol K)
Rotational constants (GHz): 1.114, 0.264, 0.255

**C#CC[C@@H](CB(O)O)N=O, C5H8BNO3**

18
C#CC[C@@H](CB(O)O)N=O C5H8BNO3
C -0.746 -2.283 -0.607
O 0.195 2.733 0.987
B 0.559 1.505 1.446
H -1.360 0.323 -0.292
H 0.887 2.221 3.209
C 0.617 0.198 0.551
H -1.482 -3.979 0.705
N -0.040 1.331 -1.481
C -0.281 -1.168 -1.425
H -0.893 -1.091 -2.324
H 0.742 -1.350 -1.756
C -1.139 -3.180 0.096
H 0.423 -0.670 1.181
O 0.911 1.376 2.754
C -0.340 0.137 -0.643
H 1.640 0.073 0.179
H 0.021 2.726 0.039
O 0.284 1.099 -2.619

Vibrational wavenumbers, cm⁻¹: 53, 69, 81, 133, 143, 172, 266, 297, 328, 343, 416, 467, 488, 565, 621, 651, 658, 691, 739, 771, 810, 880, 923, 984, 1035, 1061, 1111, 1121, 1144, 1211, 1273, 1284, 1329, 1375, 1404, 1442, 1464, 1476, 1608, 2180, 3019, 3038, 3058, 3100, 3103, 3463, 3757, 3850
Zero-point energy: 3.686 eV
Entropy at 298.15 K (vibrations below 60 cm^-1 counted as 60): 431.3 J/(mol K)
Rotational constants (GHz): 1.613, 0.899, 0.606

**C#CC[C@@H](CC(=O)O)N=O, C6H7NO3**

17
C#CC[C@@H](CC(=O)O)N=O C6H7NO3
H 0.305 -1.494 3.753
N 0.096 1.798 0.431
C 0.713 -1.067 2.870
H 1.102 0.981 -1.153
H 0.035 -1.337 -0.992
O -1.105 1.830 0.510
H -3.029 -0.177 -2.444
O -1.046 0.931 -2.508
H 2.307 -0.721 0.108
H -1.030 -0.705 0.252
C -0.437 -0.427 -0.617
C 1.729 0.021 0.658
H 2.405 0.834 0.922
C 1.190 -0.580 1.877
C 0.632 0.576 -0.254
C -1.341 0.086 -1.703
O -2.526 -0.548 -1.709

Vibrational wavenumbers, cm⁻¹: 47, 60, 73, 103, 152, 173, 291, 318, 333, 375, 435, 524, 604, 632, 653, 661, 670, 690, 821, 876, 900, 928, 981, 1053, 1138, 1171, 1200, 1244, 1260, 1317, 1355, 1372, 1438, 1457, 1474, 1604, 1816, 2180, 3058, 3064, 3071, 3105, 3134, 3462, 3770
Zero-point energy: 3.412 eV
Entropy at 298.15 K (vibrations below 60 cm^-1 counted as 60): 426.1 J/(mol K)
Rotational constants (GHz): 2.301, 0.838, 0.780

**C#CC[C@@H](CC(F)(F)F)N=O, C6H6F3NO**

17
C#CC[C@@H](CC(F)(F)F)N=O C6H6F3NO
C -0.091 2.188 -0.377
H -1.981 1.366 -0.755
C 1.226 -1.819 0.338
H 0.127 -0.642 1.705
H 1.245 0.258 0.669
C 0.794 2.969 -0.617
F 1.806 -1.743 -0.866
O -2.359 -1.559 -0.861
C -1.133 1.209 -0.088
H -0.363 -0.413 -1.305
C -0.629 -0.229 -0.264
C 0.509 -0.544 0.689
H -1.495 1.339 0.934
F 2.187 -2.092 1.226
F 0.397 -2.869 0.309
N -1.804 -1.086 0.097
H 1.563 3.669 -0.834

Vibrational wavenumbers, cm⁻¹: 34, 62, 68, 79, 145, 153, 274, 302, 331, 358, 383, 392, 500, 540, 551, 632, 657, 666, 674, 834, 849, 904, 952, 1015, 1056, 1100, 1156, 1193, 1244, 1274, 1290, 1327, 1359, 1370, 1427, 1476, 1487, 1600, 2181, 3049, 3075, 3086, 3100, 3135, 3461
Zero-point energy: 3.149 eV
Entropy at 298.15 K (vibrations below 60 cm^-1 counted as 60): 443.2 J/(mol K)
Rotational constants (GHz): 1.344, 0.816, 0.576

**C#CC[C@@H](CC)N=O, C6H9NO**

17
C#CC[C@@H](CC)N=O C6H9NO
H 2.257 -1.737 0.159
H 1.968 -0.424 1.293
H -0.012 -2.003 1.062
H 0.433 1.607 -0.058
C -0.848 0.909 -1.566
C -0.575 1.208 -0.164
H -1.250 1.988 0.186
H 1.893 -0.129 -0.446
H -1.281 0.405 -3.733
C 1.656 -0.848 0.338
C -0.739 -0.033 0.703
H -0.125 -1.573 -0.637
C 0.176 -1.205 0.343
O -0.177 1.359 2.416
H -1.772 -0.389 0.664
N -0.525 0.234 2.156
C -1.079 0.632 -2.716

Vibrational wavenumbers, cm⁻¹: 56, 83, 121, 137, 236, 271, 275, 347, 352, 484, 539, 649, 650, 683, 768, 805, 880, 953, 983, 1008, 1069, 1122, 1165, 1233, 1246, 1312, 1326, 1377, 1394, 1425, 1477, 1488, 1509, 1518, 1593, 2177, 3044, 3046, 3061, 3068, 3100, 3109, 3122, 3126, 3464
Zero-point energy: 3.772 eV
Entropy at 298.15 K (vibrations below 60 cm^-1 counted as 60): 392.3 J/(mol K)
Rotational constants (GHz): 2.936, 1.485, 1.149